# Computed enthalpies of homolysis (gas phase, 298.15 K, some bonds left out, ±0.5 kcal/mol)

## NCN

bond: radicals formed, enthalpy of homolysis (kcal/mol)
C-N: amino radical ([NH2]) + [CH2]N, 81.9
N-H: [NH]CN + hydrogen atom ([H]), 99.8
C-H: N[CH]N + hydrogen atom ([H]), 91.8

## CN(C)c1cccc(C(=O)OCS)c1

C-N: methyl radical ([CH3]) + C[N]c1cccc(C(=O)OCS)c1, 70.9
C-N: C[N]C + O=C(OCS)c1c[c]ccc1, 95.4
C-C: CN(C)c1c[c]ccc1 + O=[C]OCS, 108.8
C-O: CN(C)c1cccc([C]=O)c1 + [O]CS, 99.6
C-O: CN(C)c1cccc(C([O])=O)c1 + [CH2]S, 82.8
C-S: [CH2]OC(=O)c1cccc(N(C)C)c1 + sulfanyl radical ([SH]), 74.3
C-H: [CH2]N(C)c1cccc(C(=O)OCS)c1 + hydrogen atom ([H]), 90.2
C-H: CN(C)c1[c]ccc(C(=O)OCS)c1 + hydrogen atom ([H]), 111.4
C-H: CN(C)c1c[c]cc(C(=O)OCS)c1 + hydrogen atom ([H]), 112.5
C-H: CN(C)c1cc[c]c(C(=O)OCS)c1 + hydrogen atom ([H]), 114.8
C-H: CN(C)c1cccc(C(=O)O[CH]S)c1 + hydrogen atom ([H]), 97.1
S-H: CN(C)c1cccc(C(=O)OC[S])c1 + hydrogen atom ([H]), 87.8
C-H: CN(C)c1[c]c(C(=O)OCS)ccc1 + hydrogen atom ([H]), 112.5

## CC(=O)CNC(=O)OCS(C)(=O)=O

C-C: methyl radical ([CH3]) + CS(=O)(=O)COC(=O)NC[C]=O, 88.2
C-C: acetyl radical (C[C]=O) + [CH2]NC(=O)OCS(C)(=O)=O, 79.1
C-N: [CH2]C(C)=O + CS(=O)(=O)COC([NH])=O, 93.6
C-N: CC(=O)C[NH] + CS(=O)(=O)CO[C]=O, 105.1
C-O: CC(=O)CN[C]=O + CS(=O)(=O)C[O], 100.5
C-O: CC(=O)CNC([O])=O + [CH2]S(C)(=O)=O, 89.0
C-S: [CH2]OC(=O)NCC(C)=O + C[S](=O)=O, 68.0
C-S: CC(=O)CNC(=O)OC[S](=O)=O + methyl radical ([CH3]), 72.0
C-H: [CH2]C(=O)CNC(=O)OCS(C)(=O)=O + hydrogen atom ([H]), 96.9
C-H: CC(=O)[CH]NC(=O)OCS(C)(=O)=O + hydrogen atom ([H]), 83.1
N-H: CC(=O)C[N]C(=O)OCS(C)(=O)=O + hydrogen atom ([H]), 110.4
C-H: CC(=O)CNC(=O)O[CH]S(C)(=O)=O + hydrogen atom ([H]), 99.3
C-H: [CH2]S(=O)(=O)COC(=O)NCC(C)=O + hydrogen atom ([H]), 105.1

## CC(CC=O)c1ccc(Cl)cc1

C-C: methyl radical ([CH3]) + O=CC[CH]c1ccc(Cl)cc1, 76.7
C-C: C[CH]c1ccc(Cl)cc1 + [CH2]C=O, 69.2
C-C: [CH2]C(C)c1ccc(Cl)cc1 + formyl radical ([CH]=O), 83.6
C-C: C[CH]CC=O + Clc1cc[c]cc1, 101.5
C-Cl: CC(CC=O)c1cc[c]cc1 + chlorine atom ([Cl]), 97.2
C-H: [CH2]C(CC=O)c1ccc(Cl)cc1 + hydrogen atom ([H]), 101.5
C-H: C[C](CC=O)c1ccc(Cl)cc1 + hydrogen atom ([H]), 87.0
C-H: CC([CH]C=O)c1ccc(Cl)cc1 + hydrogen atom ([H]), 90.7
C-H: CC(C[C]=O)c1ccc(Cl)cc1 + hydrogen atom ([H]), 89.2
C-H: CC(CC=O)c1[c]cc(Cl)cc1 + hydrogen atom ([H]), 111.8
C-H: CC(CC=O)c1c[c]c(Cl)cc1 + hydrogen atom ([H]), 114.2

## COC(=O)c1ccc2ccc(C(C)(C)C)cc2n1

C-O: methyl radical ([CH3]) + CC(C)(C)c1ccc2ccc(C([O])=O)nc2c1, 87.2
C-O: methoxy radical (C[O]) + CC(C)(C)c1ccc2ccc([C]=O)nc2c1, 100.2
C-C: CO[C]=O + CC(C)(C)c1ccc2cc[c]nc2c1, 99.2
C-C: COC(=O)c1ccc2cc[c]cc2n1 + tert-butyl radical (C[C](C)C), 99.4
C-C: COC(=O)c1ccc2ccc([C](C)C)cc2n1 + methyl radical ([CH3]), 75.4
C-H: [CH2]OC(=O)c1ccc2ccc(C(C)(C)C)cc2n1 + hydrogen atom ([H]), 98.9
C-H: COC(=O)c1[c]cc2ccc(C(C)(C)C)cc2n1 + hydrogen atom ([H]), 115.0
C-H: COC(=O)c1c[c]c2ccc(C(C)(C)C)cc2n1 + hydrogen atom ([H]), 112.6
C-H: COC(=O)c1ccc2[c]cc(C(C)(C)C)cc2n1 + hydrogen atom ([H]), 112.7
C-H: COC(=O)c1ccc2c[c]c(C(C)(C)C)cc2n1 + hydrogen atom ([H]), 111.5
C-H: [CH2]C(C)(C)c1ccc2ccc(C(=O)OC)nc2c1 + hydrogen atom ([H]), 102.2
C-H: COC(=O)c1ccc2ccc(C(C)(C)C)[c]c2n1 + hydrogen atom ([H]), 113.8

## C#CCC(=O)CC#N

C-C: [C]#C + [CH2]C(=O)CC#N, 116.9
C-C: C#C[CH2] + N#CC[C]=O, 73.6
C-C: C#CC[C]=O + [CH2]C#N, 75.5
C-C: C#CCC([CH2])=O + [C]#N, 111.6
C-H: [C]#CCC(=O)CC#N + hydrogen atom ([H]), 133.9
C-H: C#C[CH]C(=O)CC#N + hydrogen atom ([H]), 85.1
C-H: C#CCC(=O)[CH]C#N + hydrogen atom ([H]), 90.3

## CSCC(C=O)C1CO1

C-S: methyl radical ([CH3]) + O=CC(C[S])C1CO1, 73.7
C-S: C[S] + [CH2]C(C=O)C1CO1, 73.0
C-C: [CH2]SC + O=C[CH]C1CO1, 70.8
C-C: CSC[CH]C1CO1 + formyl radical ([CH]=O), 78.3
C-C: CSC[CH]C=O + [CH]1CO1, 85.3
C-H: [CH2]SCC(C=O)C1CO1 + hydrogen atom ([H]), 93.3
C-H: CS[CH]C(C=O)C1CO1 + hydrogen atom ([H]), 92.1
C-H: CSC[C](C=O)C1CO1 + hydrogen atom ([H]), 85.1
C-H: CSCC([C]=O)C1CO1 + hydrogen atom ([H]), 89.9
C-H: CSCC(C=O)[C]1CO1 + hydrogen atom ([H]), 103.4
C-H: CSCC(C=O)C1[CH]O1 + hydrogen atom ([H]), 104.4

## NCC1CCN(Cl)C1

C-N: amino radical ([NH2]) + [CH2]C1CCN(Cl)C1, 86.2
C-C: [CH2]N + ClN1C[CH]CC1, 80.5
Cl-N: NCC1CC[N]C1 + chlorine atom ([Cl]), 56.1
N-H: [NH]CC1CCN(Cl)C1 + hydrogen atom ([H]), 99.5
C-H: N[CH]C1CCN(Cl)C1 + hydrogen atom ([H]), 90.8
C-H: NC[C]1CCN(Cl)C1 + hydrogen atom ([H]), 96.7
C-H: NCC1[CH]CN(Cl)C1 + hydrogen atom ([H]), 98.3